**Reaction enthalpies from bond strengths (computed, isolated molecules, 298.15 K, bond dissociation enthalpies in kcal/mol, machine-learned potential, ±0.7 kcal/mol)**

O=C(O)C(Cc1ccccc1)NC1SCCCC1C(=O)O + hydrogen chloride, Cl → chloromethylbenzene, ClCc1ccccc1 + O=C(O)CNC1SCCCC1C(=O)O
Broken: C-C in O=C(O)C(Cc1ccccc1)NC1SCCCC1C(=O)O 63.4, Cl-H in hydrogen chloride, Cl 103.0
Formed: C-Cl in chloromethylbenzene, ClCc1ccccc1 71.6, C-H in O=C(O)CNC1SCCCC1C(=O)O 80.0
ΔH = 166.4 - 151.6 = 14.8 kcal/mol